Proton affinities (computed, isolated molecules, 298.15 K, ±0.6 kcal/mol)

O=C(Cc1ccccc1)c1cccc(O)c1

ion formed                      atom  proton affinity (kcal/mol)
Oc1cccc(C(=[OH+])Cc2ccccc2)c1   O     212.8
O=C(Cc1ccccc1)c1cccc([OH2+])c1  O     177.7

O=C(Cc1ccccc1)c1ccccc1

ion formed                  atom  proton affinity (kcal/mol)
[OH+]=C(Cc1ccccc1)c1ccccc1  O     207.6

O=C(O)CC(=O)c1cccc(C2CC2)c1

ion formed                       atom  proton affinity (kcal/mol)
O=C(O)CC(=[OH+])c1cccc(C2CC2)c1  O     215.6